## Reaction enthalpies from bond strengths, computed (isolated molecules, 298.15 K, bond dissociation enthalpies in kJ/mol, ±1.9 kJ/mol)

NC(O)CF + CCl (chloromethane) -> CC(N)(O)CF + Cl (hydrogen chloride)
Broken: C-H in NC(O)CF 395.4, C-Cl in CCl (chloromethane) 349.7
Formed: C-C in CC(N)(O)CF 366.2, H-Cl in Cl (hydrogen chloride) 431.1
ΔH = 745.1 - 797.3 = -52.2 kJ/mol

NC(O)CS + Cl (hydrogen chloride) -> SCCl + NCO
Broken: C-C in NC(O)CS 344.5, Cl-H in Cl (hydrogen chloride) 431.1
Formed: C-Cl in SCCl 318.0, C-H in NCO 395.9
ΔH = 775.6 - 713.9 = 61.7 kJ/mol

NCC(N)(O)CF + N (ammonia) -> NN (hydrazine) + CC(N)(O)CF
Broken: N-C in NCC(N)(O)CF 371.0, N-H in N (ammonia) 448.6
Formed: N-N in NN (hydrazine) 273.5, C-H in CC(N)(O)CF 432.4
ΔH = 819.6 - 705.9 = 113.7 kJ/mol

C#CCC(C)(O)O + N (ammonia) -> CC(N)(O)O + C#CC (propyne)
Broken: C-C in C#CCC(C)(O)O 326.9, N-H in N (ammonia) 448.6
Formed: C-N in CC(N)(O)O 383.8, C-H in C#CC (propyne) 382.9
ΔH = 775.5 - 766.7 = 8.8 kJ/mol

C=CC(C)(O)O + OO (hydrogen peroxide) -> C=C(O)C(C)(O)O + O (water)
Broken: C-H in C=CC(C)(O)O 463.1, O-O in OO (hydrogen peroxide) 209.5
Formed: C-O in C=C(O)C(C)(O)O 465.3, H-O in O (water) 496.4
ΔH = 672.6 - 961.7 = -289.1 kJ/mol